Enthalpies of isomers (calculated, isolated molecules, 298.15 K)

**C17H25FN2O2 (±4 kJ/mol)**

{"isomer": "CO[C@H](O)C[C@H](F)[C@H](C)c1cc(C)c(C)c(C#CN(C)C)n1", "delta_h_relative_to_the_lowest_isomer_listed_kj_per_mol": 265}
{"isomer": "COc1ncnc(F)c1[C@H](C)[C@@]12CCCCC[C@@H]1COCC2", "delta_h_relative_to_the_lowest_isomer_listed_kj_per_mol": 124}
{"isomer": "CC(C)(C)[C@H](CO)c1ccc(NC(=O)[C@H]2CC[C@H](F)C2)nc1", "delta_h_relative_to_the_lowest_isomer_listed_kj_per_mol": 0}

**C5H8ClFO (±0.8 kJ/mol)**

{"isomer": "CO[C@]1(Cl)CC[C@@H]1F", "delta_h_relative_to_the_lowest_isomer_listed_kj_per_mol": 5}
{"isomer": "CO[C@]1(Cl)CC[C@H]1F", "delta_h_relative_to_the_lowest_isomer_listed_kj_per_mol": 0}

**C7H11BO3 (±0.9 kJ/mol)**

{"isomer": "CO/C=C/C=C\\C=C/B(O)O", "delta_h_relative_to_the_lowest_isomer_listed_kj_per_mol": 13}
{"isomer": "CO/C=C/C=C/C=C\\B(O)O", "delta_h_relative_to_the_lowest_isomer_listed_kj_per_mol": 5}
{"isomer": "CO/C=C/C=C\\C=C\\B(O)O", "delta_h_relative_to_the_lowest_isomer_listed_kj_per_mol": 5}
{"isomer": "CO/C=C/C=C/C=C/B(O)O", "delta_h_relative_to_the_lowest_isomer_listed_kj_per_mol": 0}

**C5H8N2O5 (±0.9 kJ/mol)**

{"isomer": "O=[N+]([O-])[C@H]1CC[C@@H]([N+](=O)[O-])OC1", "delta_h_relative_to_the_lowest_isomer_listed_kj_per_mol": 13}
{"isomer": "O=[N+]([O-])[C@H]1CC[C@H]([N+](=O)[O-])OC1", "delta_h_relative_to_the_lowest_isomer_listed_kj_per_mol": 0}